Electron affinities of radicals (computed, gas phase, 298.15 K, ±1.9 kJ/mol)

| radical | anion | electron affinity (kJ/mol) |
| --- | --- | --- |
| NC(=O)[CH]N=CCS | NC(=O)[CH-]N=CCS | 184 |
| NC(=O)CN=CC[S] | NC(=O)CN=CC[S-] | 275 |
| [NH]C(=O)CN=CCS | [NH-]C(=O)CN=CCS | 302 |